Geometry, calculated (gas phase, Å, at the energy minimum)

CS[C@H]1CN[C@H]2[C@@H]([C@H](O)n3ccnn3)[C@H](C)[C@]21Br, C11H17BrN4OS:

35
CS[C@H]1CN[C@H]2[C@@H]([C@H](O)n3ccnn3)[C@H](C)[C@]21Br
C 2.319 1.462 -4.429
C -0.463 2.025 1.754
N 2.136 0.368 -2.571
C 1.169 1.908 -3.835
C -1.124 -2.032 0.056
N 1.097 1.212 -2.681
H -0.882 2.876 1.215
H 0.589 -2.487 -0.988
C -0.431 0.812 0.855
C -0.743 -1.715 1.510
O -1.053 0.427 -2.137
H 2.770 1.754 -5.360
N 0.031 -1.671 -0.784
H -1.388 -3.078 -0.077
H -0.768 -0.497 -1.988
H -1.444 0.586 0.512
C -1.630 -1.687 4.155
H 1.909 -0.957 -0.112
H 0.538 2.290 2.090
C 0.860 -0.691 -0.058
H -0.940 -0.903 4.451
H -1.150 -2.659 4.244
N 2.884 0.520 -3.627
H -1.989 -1.432 -0.237
H -0.191 -2.551 1.943
S -2.240 -1.439 2.476
C 0.195 -0.529 1.335
C 0.547 0.798 -0.342
H 0.422 2.625 -4.121
H -1.083 1.841 2.630
C 0.010 1.212 -1.698
H 1.434 1.389 -0.108
H -2.506 -1.664 4.799
Br 1.467 -0.356 2.786
H -0.353 2.241 -1.658

Rotational constants (GHz): 0.593, 0.187, 0.168

N#CN1CCOCC1, C5H8N2O:

16
N#CN1CCOCC1
C 0.008 -1.535 0.566
H 0.481 2.190 0.101
H -1.154 1.493 0.181
O -0.394 -0.674 1.614
C 0.249 0.915 -2.119
H -1.441 -0.866 -0.873
C -0.083 1.265 0.207
N 0.279 0.367 -0.896
H 1.348 0.431 1.573
N 0.262 1.383 -3.183
H 1.090 -1.702 0.616
H -0.067 1.175 2.354
H 0.020 -1.585 -1.587
C 0.263 0.575 1.510
H -0.507 -2.480 0.721
C -0.353 -0.953 -0.784

Rotational constants (GHz): 4.907, 1.490, 1.206

CC(C)C(O)(O)CS, C5H12O2S:

20
CC(C)C(O)(O)CS
H -2.164 -1.291 -0.530
H -0.912 -2.265 0.264
C -0.142 -0.532 -0.786
O -0.048 -0.066 1.613
O -1.604 0.983 0.263
H 0.556 2.343 2.451
C -1.147 -1.666 -0.618
H -0.378 0.002 -1.710
H 1.724 1.270 0.403
H 1.317 -1.879 -1.620
C 0.722 1.637 0.209
H 0.681 2.046 -0.799
H -1.098 -2.332 -1.479
H 2.004 -0.332 -1.150
C -0.292 0.503 0.338
H 1.571 -1.515 0.088
C 1.274 -1.089 -0.870
H -1.633 1.785 0.803
H -0.800 -0.629 1.813
S 0.369 3.026 1.317

Rotational constants (GHz): 3.111, 1.038, 0.935